**Computed tautomers (gas phase, 298.15 K, ±0.17 to 0.5 kcal/mol)**

tautomer A	tautomer B	ΔH (A to B) (kcal/mol)	ΔG (A to B) (kcal/mol)	B at equilibrium (%)
O=CCCO	OC=CCO	8.1	8.3	<1
O=CCc1ccc(F)cc1	OC=Cc1ccc(F)cc1	5.4	6.0	<1
O=CCc1cccs1	OC=Cc1cccs1	3.9	4.8	<1
S=CCC1CC1	SC=CC1CC1	-1.6	-1.5	93
S=CCc1ccc(Cl)cc1	SC=Cc1ccc(Cl)cc1	-3.6	-3.9	>99
S=CCc1ccccc1	SC=Cc1ccccc1	-3.4	-3.7	>99
C=C(O)C=CN	CC(=O)CC=N	-8.0	-9.3	>99
CC(=O)C=CN	CC(=O)CC=N	9.7	9.1	<1
CC(O)=CC=N	CC(=O)CC=N	3.8	2.0	3
C=C(O)CC=N	CC(=O)CC=N	-10.0	-11.1	>99
C=C(O)OC=N	CC(=O)OC=N	-21.7	-23.1	>99
CC(C)=CN	CC(C)C=N	-0.8	-0.2	60
C=CN	CC=N	-2.6	-2.7	>99
COC=CN	COCC=N	0.2	0.5	28
C=c1ccc(=CN)cc1	Cc1ccc(C=N)cc1	-20.2	-20.9	>99